Computed bond lengths and angles (isolated molecules, atoms numbered as in the SMILES, hydrogens last)

Cl[C@@H]1COCSC1:

{"bond": "Cl1-C2", "length_angstrom": 1.792}
{"bond": "C2-C3", "length_angstrom": 1.522}
{"bond": "C3-O4", "length_angstrom": 1.415}
{"bond": "O4-C5", "length_angstrom": 1.403}
{"bond": "C5-S6", "length_angstrom": 1.808}
{"bond": "S6-C7", "length_angstrom": 1.809}
{"bond": "C7-C2", "length_angstrom": 1.515}

{"angle": "Cl1-C2-C3", "value_degrees": 107.4}
{"angle": "Cl1-C2-C7", "value_degrees": 109.3}
{"angle": "C3-C2-C7", "value_degrees": 112.2}
{"angle": "C2-C3-O4", "value_degrees": 111.8}
{"angle": "C3-O4-C5", "value_degrees": 112.0}
{"angle": "O4-C5-S6", "value_degrees": 113.2}
{"angle": "C5-S6-C7", "value_degrees": 95.3}
{"angle": "S6-C7-C2", "value_degrees": 109.4}

O=S(=O)(c1ncncn1)[C@H]1C[C@@H](CCO)C1:

{"bond": "O1=S2", "length_angstrom": 1.438}
{"bond": "S2=O3", "length_angstrom": 1.429}
{"bond": "S2-C4", "length_angstrom": 1.803}
{"bond": "C4:N5", "length_angstrom": 1.325}
{"bond": "N5:C6", "length_angstrom": 1.331}
{"bond": "C6:N7", "length_angstrom": 1.334}
{"bond": "N7:C8", "length_angstrom": 1.328}
{"bond": "C8:N9", "length_angstrom": 1.337}
{"bond": "S2-C10", "length_angstrom": 1.761}
{"bond": "C10-C11", "length_angstrom": 1.551}
{"bond": "C11-C12", "length_angstrom": 1.552}
{"bond": "C12-C13", "length_angstrom": 1.522}
{"bond": "C13-C14", "length_angstrom": 1.523}
{"bond": "C14-O15", "length_angstrom": 1.416}
{"bond": "C12-C16", "length_angstrom": 1.552}
{"bond": "N9:C4", "length_angstrom": 1.325}
{"bond": "C16-C10", "length_angstrom": 1.542}

{"angle": "O1-S2-O3", "value_degrees": 120.0}
{"angle": "O1-S2-C4", "value_degrees": 106.1}
{"angle": "O1-S2-C10", "value_degrees": 108.7}
{"angle": "O3-S2-C4", "value_degrees": 107.1}
{"angle": "O3-S2-C10", "value_degrees": 109.8}
{"angle": "C4-S2-C10", "value_degrees": 103.9}
{"angle": "S2-C4-N5", "value_degrees": 115.1}
{"angle": "S2-C4-N9", "value_degrees": 117.5}
{"angle": "N5-C4-N9", "value_degrees": 127.4}
{"angle": "C4-N5-C6", "value_degrees": 113.4}
{"angle": "N5-C6-N7", "value_degrees": 125.7}
{"angle": "C6-N7-C8", "value_degrees": 114.5}
{"angle": "N7-C8-N9", "value_degrees": 125.7}
{"angle": "C8-N9-C4", "value_degrees": 113.3}

O=S(=O)(c1ncncn1)[C@H]1C[C@H](CCO)C1:

{"bond": "O1=S2", "length_angstrom": 1.432}
{"bond": "S2=O3", "length_angstrom": 1.432}
{"bond": "S2-C4", "length_angstrom": 1.805}
{"bond": "C4:N5", "length_angstrom": 1.326}
{"bond": "N5:C6", "length_angstrom": 1.330}
{"bond": "C6:N7", "length_angstrom": 1.334}
{"bond": "N7:C8", "length_angstrom": 1.329}
{"bond": "C8:N9", "length_angstrom": 1.336}
{"bond": "S2-C10", "length_angstrom": 1.763}
{"bond": "C10-C11", "length_angstrom": 1.552}
{"bond": "C11-C12", "length_angstrom": 1.547}
{"bond": "C12-C13", "length_angstrom": 1.514}
{"bond": "C13-C14", "length_angstrom": 1.512}
{"bond": "C14-O15", "length_angstrom": 1.424}
{"bond": "C12-C16", "length_angstrom": 1.548}
{"bond": "N9:C4", "length_angstrom": 1.325}
{"bond": "C16-C10", "length_angstrom": 1.544}

{"angle": "O1-S2-O3", "value_degrees": 120.3}
{"angle": "O1-S2-C4", "value_degrees": 106.3}
{"angle": "O1-S2-C10", "value_degrees": 109.2}
{"angle": "O3-S2-C4", "value_degrees": 106.9}
{"angle": "O3-S2-C10", "value_degrees": 109.5}
{"angle": "C4-S2-C10", "value_degrees": 103.2}
{"angle": "S2-C4-N5", "value_degrees": 114.7}
{"angle": "S2-C4-N9", "value_degrees": 118.1}
{"angle": "N5-C4-N9", "value_degrees": 127.2}
{"angle": "C4-N5-C6", "value_degrees": 113.5}
{"angle": "N5-C6-N7", "value_degrees": 125.8}
{"angle": "C6-N7-C8", "value_degrees": 114.4}
{"angle": "N7-C8-N9", "value_degrees": 125.7}
{"angle": "C8-N9-C4", "value_degrees": 113.4}

Oc1scc2c1[C@@H](CSc1cccc3cnccc13)CC2:

{"bond": "O1-C2", "length_angstrom": 1.351}
{"bond": "C2:S3", "length_angstrom": 1.731}
{"bond": "S3:C4", "length_angstrom": 1.728}
{"bond": "C4:C5", "length_angstrom": 1.357}
{"bond": "C5:C6", "length_angstrom": 1.429}
{"bond": "C6-C7", "length_angstrom": 1.512}
{"bond": "C7-C8", "length_angstrom": 1.519}
{"bond": "C8-S9", "length_angstrom": 1.822}
{"bond": "S9-C10", "length_angstrom": 1.771}
{"bond": "C10:C11", "length_angstrom": 1.377}
{"bond": "C11:C12", "length_angstrom": 1.412}
{"bond": "C12:C13", "length_angstrom": 1.370}
{"bond": "C13:C14", "length_angstrom": 1.414}
{"bond": "C14:C15", "length_angstrom": 1.419}
{"bond": "C15:N16", "length_angstrom": 1.311}
{"bond": "N16:C17", "length_angstrom": 1.360}
{"bond": "C17:C18", "length_angstrom": 1.370}
{"bond": "C18:C19", "length_angstrom": 1.414}
{"bond": "C7-C20", "length_angstrom": 1.549}
{"bond": "C20-C21", "length_angstrom": 1.539}
{"bond": "C6:C2", "length_angstrom": 1.366}
{"bond": "C19:C10", "length_angstrom": 1.426}
{"bond": "C21-C5", "length_angstrom": 1.502}
{"bond": "C19:C14", "length_angstrom": 1.415}

{"angle": "O1-C2-S3", "value_degrees": 116.5}
{"angle": "O1-C2-C6", "value_degrees": 132.2}
{"angle": "S3-C2-C6", "value_degrees": 111.3}
{"angle": "C2-S3-C4", "value_degrees": 92.3}
{"angle": "S3-C4-C5", "value_degrees": 110.4}
{"angle": "C4-C5-C6", "value_degrees": 114.3}
{"angle": "C4-C5-C21", "value_degrees": 135.4}
{"angle": "C6-C5-C21", "value_degrees": 110.3}
{"angle": "C5-C6-C7", "value_degrees": 110.0}
{"angle": "C5-C6-C2", "value_degrees": 111.8}
{"angle": "C7-C6-C2", "value_degrees": 138.2}
{"angle": "C6-C7-C8", "value_degrees": 117.8}
{"angle": "C6-C7-C20", "value_degrees": 101.7}
{"angle": "C8-C7-C20", "value_degrees": 110.4}

CC[C@@H]1C[C@@H](C(F)F)C[C@](OC)(OC(F)(F)F)S1:

{"bond": "C1-C2", "length_angstrom": 1.520}
{"bond": "C2-C3", "length_angstrom": 1.528}
{"bond": "C3-C4", "length_angstrom": 1.524}
{"bond": "C4-C5", "length_angstrom": 1.526}
{"bond": "C5-C6", "length_angstrom": 1.510}
{"bond": "C6-F7", "length_angstrom": 1.359}
{"bond": "C6-F8", "length_angstrom": 1.360}
{"bond": "C5-C9", "length_angstrom": 1.526}
{"bond": "C9-C10", "length_angstrom": 1.518}
{"bond": "C10-O11", "length_angstrom": 1.375}
{"bond": "O11-C12", "length_angstrom": 1.426}
{"bond": "C10-O13", "length_angstrom": 1.461}
{"bond": "O13-C14", "length_angstrom": 1.347}
{"bond": "C14-F15", "length_angstrom": 1.326}
{"bond": "C14-F16", "length_angstrom": 1.338}
{"bond": "C14-F17", "length_angstrom": 1.330}
{"bond": "C10-S18", "length_angstrom": 1.822}
{"bond": "S18-C3", "length_angstrom": 1.822}

{"angle": "C1-C2-C3", "value_degrees": 113.6}
{"angle": "C2-C3-C4", "value_degrees": 113.2}
{"angle": "C2-C3-S18", "value_degrees": 114.7}
{"angle": "C4-C3-S18", "value_degrees": 110.8}
{"angle": "C3-C4-C5", "value_degrees": 113.3}
{"angle": "C4-C5-C6", "value_degrees": 109.4}
{"angle": "C4-C5-C9", "value_degrees": 112.4}
{"angle": "C6-C5-C9", "value_degrees": 108.6}
{"angle": "C5-C6-F7", "value_degrees": 110.6}
{"angle": "C5-C6-F8", "value_degrees": 110.2}
{"angle": "F7-C6-F8", "value_degrees": 106.8}
{"angle": "C5-C9-C10", "value_degrees": 114.9}
{"angle": "C9-C10-O11", "value_degrees": 106.4}
{"angle": "C9-C10-O13", "value_degrees": 112.8}

CC[C@@H]1C[C@H](C(F)F)C[C@@](OC)(OC(F)(F)F)S1:

{"bond": "C1-C2", "length_angstrom": 1.522}
{"bond": "C2-C3", "length_angstrom": 1.525}
{"bond": "C3-C4", "length_angstrom": 1.519}
{"bond": "C4-C5", "length_angstrom": 1.525}
{"bond": "C5-C6", "length_angstrom": 1.510}
{"bond": "C6-F7", "length_angstrom": 1.360}
{"bond": "C6-F8", "length_angstrom": 1.359}
{"bond": "C5-C9", "length_angstrom": 1.526}
{"bond": "C9-C10", "length_angstrom": 1.518}
{"bond": "C10-O11", "length_angstrom": 1.373}
{"bond": "O11-C12", "length_angstrom": 1.427}
{"bond": "C10-O13", "length_angstrom": 1.461}
{"bond": "O13-C14", "length_angstrom": 1.347}
{"bond": "C14-F15", "length_angstrom": 1.325}
{"bond": "C14-F16", "length_angstrom": 1.331}
{"bond": "C14-F17", "length_angstrom": 1.338}
{"bond": "C10-S18", "length_angstrom": 1.821}
{"bond": "S18-C3", "length_angstrom": 1.818}

{"angle": "C1-C2-C3", "value_degrees": 114.2}
{"angle": "C2-C3-C4", "value_degrees": 111.4}
{"angle": "C2-C3-S18", "value_degrees": 108.0}
{"angle": "C4-C3-S18", "value_degrees": 110.8}
{"angle": "C3-C4-C5", "value_degrees": 112.9}
{"angle": "C4-C5-C6", "value_degrees": 109.8}
{"angle": "C4-C5-C9", "value_degrees": 112.9}
{"angle": "C6-C5-C9", "value_degrees": 108.8}
{"angle": "C5-C6-F7", "value_degrees": 110.3}
{"angle": "C5-C6-F8", "value_degrees": 110.6}
{"angle": "F7-C6-F8", "value_degrees": 106.8}
{"angle": "C5-C9-C10", "value_degrees": 114.3}
{"angle": "C9-C10-O11", "value_degrees": 106.6}
{"angle": "C9-C10-O13", "value_degrees": 112.5}